## Electron affinities of radicals, calculated (gas phase, 298.15 K, from a machine-learned potential, ±0.6 kcal/mol)

radical: anion | electron affinity (kcal/mol)
- [NH]c1c[nH]c2cc(C3CC3)ccc12: [NH-]c1c[nH]c2cc(C3CC3)ccc12 | 23.0
- NC1=C[N]c2cc(C3CC3)ccc21: Nc1c[n-]c2cc(C3CC3)ccc12 | 41.8
- [CH2]C(=O)OC(C#CC)CC(F)F: [CH2-]C(=O)OC(C#CC)CC(F)F | 49.6